# Computed isomers (isolated molecules, 298.15 K)

## C8H9NO3S (±1 kJ/mol)

| isomer | ΔH relative to the lowest isomer listed (kJ/mol) |
| --- | --- |
| CS(=O)(=O)c1ccccc1/C=N/O | 0.0 |
| CS(=O)(=O)c1ccccc1/C=N\O | 7.5 |

## C7H12OS2 (±1.9 kJ/mol)

| isomer | ΔH relative to the lowest isomer listed (kJ/mol) |
| --- | --- |
| CS[C@@H]1CCS[C@H]1C(C)=O | 0.0 |
| C1CS[C@@H]2OCSC[C@@H]2C1 | 24.7 |
| C1C[C@@H]2SCOC[C@H]2CS1 | 25.0 |
| C1CS[C@@H]2COCS[C@@H]2C1 | 36.5 |
| C1CO[C@@H]2SCSC[C@H]2C1 | 42.2 |
| C1C[C@@H]2SCC[C@H]2SCO1 | 50.7 |
| C=CCCC(=O)SCSC | 56.4 |
| CSCC(=O)SCC1CC1 | 83.9 |
| C=C(C)COC(=S)CSC | 100.6 |
| C=C[C@@H](S)S/C=C\CCO | 148.3 |
| C=C(C)CSSC[C@@H]1CO1 | 157.5 |
| CC#CCSSCCCO | 165.5 |

## C5H7NO4 (±0.8 kJ/mol)

| isomer | ΔH relative to the lowest isomer listed (kJ/mol) |
| --- | --- |
| CC(=O)C/C(=N\O)C(=O)O | 0.0 |
| CC(=O)C/C(=N/O)C(=O)O | 12.3 |